Calculated conformers (gas phase, atoms numbered as in the SMILES, hydrogens last, from a machine-learned potential, ±0.004 eV):

**C#Cc1ccncc1[P@](C)C/C=N/O**

conformer: shape, relative energy (eV)
- 1: C7-C8-P9-C10 -8°; C8-P9-C11-C12 47°; P9-C11-C12-N13 105°; C12-N13-O14-H25 -178°, 0.000
- 2: C7-C8-P9-C10 -8°; C8-P9-C11-C12 179°; P9-C11-C12-N13 -109°; C12-N13-O14-H25 178°, 0.026
- 3: C7-C8-P9-C10 -7°; C8-P9-C11-C12 48°; P9-C11-C12-N13 -106°; C12-N13-O14-H25 180°, 0.042
- 4: C7-C8-P9-C10 106°; C8-P9-C11-C12 177°; P9-C11-C12-N13 -111°; C12-N13-O14-H25 179°, 0.058

**C#Cc1ccncc1[P@](C)C/C=N\O**

- 1: C7-C8-P9-C10 -7°; C8-P9-C11-C12 51°; P9-C11-C12-N13 99°; C12-N13-O14-H25 177°, 0.000
- 2: C7-C8-P9-C10 -7°; C8-P9-C11-C12 178°; P9-C11-C12-N13 -103°; C12-N13-O14-H25 -177°, 0.045
- 3: C7-C8-P9-C10 -3°; C8-P9-C11-C12 53°; P9-C11-C12-N13 -99°; C12-N13-O14-H25 -180°, 0.049
- 4: C7-C8-P9-C10 106°; C8-P9-C11-C12 177°; P9-C11-C12-N13 -105°; C12-N13-O14-H25 -178°, 0.077

**CS[C@H]1CC[C@@H]1C[C@@H](N)O**

- 1: C1-S2-C3-C4 82°; C5-C6-C7-C8 -173°; C6-C7-C8-N9 -58°; C7-C8-N9-H23 65°; C7-C8-O10-H25 -73°, 0.000
- 2: C1-S2-C3-C4 82°; C5-C6-C7-C8 -174°; C6-C7-C8-N9 -55°; C7-C8-N9-H23 -175°; C7-C8-O10-H25 -72°, 0.046
- 3: C1-S2-C3-C4 73°; C5-C6-C7-C8 -175°; C6-C7-C8-N9 73°; C7-C8-N9-H23 -76°; C7-C8-O10-H25 -164°, 0.066
- 4: C1-S2-C3-C4 -61°; C5-C6-C7-C8 -178°; C6-C7-C8-N9 75°; C7-C8-N9-H23 -75°; C7-C8-O10-H25 -163°, 0.071
- 5: C1-S2-C3-C4 75°; C5-C6-C7-C8 177°; C6-C7-C8-N9 73°; C7-C8-N9-H23 -57°; C7-C8-O10-H25 -77°, 0.075

**N[C@H](C(=O)NCC(F)F)c1ccc(Cl)cc1**

- 1: H17-N1-C2-C3 -73°; N1-C2-C3-O4 157°; C2-C3-N5-C6 -179°; C3-N5-C6-C7 -79°; N5-C6-C7-F8 -62°, 0.000
- 2: H17-N1-C2-C3 -40°; N1-C2-C3-O4 36°; C2-C3-N5-C6 180°; C3-N5-C6-C7 -79°; N5-C6-C7-F8 -179°, 0.034
- 3: H17-N1-C2-C3 33°; N1-C2-C3-O4 -30°; C2-C3-N5-C6 169°; C3-N5-C6-C7 -81°; N5-C6-C7-F8 -62°, 0.088
- 4: H17-N1-C2-C3 84°; N1-C2-C3-O4 12°; C2-C3-N5-C6 180°; C3-N5-C6-C7 -77°; N5-C6-C7-F8 -60°, 0.097

**C#C/C=C/C=C/P(C)C**

- 1: C3-C4-C5-C6 -180°; C5-C6-P7-C8 -129°, 0.000
- 2: C3-C4-C5-C6 180°; C5-C6-P7-C8 -51°, 0.124
- 3: C3-C4-C5-C6 -28°; C5-C6-P7-C8 133°, 0.134
- 4: C3-C4-C5-C6 29°; C5-C6-P7-C8 -49°, 0.266

**C#C/C=C/C=C\P(C)C**

- 1: C3-C4-C5-C6 178°; C5-C6-P7-C8 -124°, 0.000
- 2: C3-C4-C5-C6 174°; C5-C6-P7-C8 175°, 0.025
- 3: C3-C4-C5-C6 25°; C5-C6-P7-C8 62°, 0.171
- 4: C3-C4-C5-C6 34°; C5-C6-P7-C8 -107°, 0.178
- 5: C3-C4-C5-C6 180°; C5-C6-P7-C8 -52°, 0.197